**Geometry of C1CC[C@@]23CNCN[C@H]2CCC[C@@]3(S[C@H]2CN2)C1, C14H25N3S, computed (gas phase, Å, at the energy minimum)**

43
C1CC[C@@]23CNCN[C@H]2CCC[C@@]3(S[C@H]2CN2)C1
C 2.321 1.625 0.738
C 2.440 0.395 1.626
C 1.075 -0.252 1.831
C 0.382 -0.661 0.514
C 1.184 -1.802 -0.157
N 1.209 -3.038 0.619
C -0.129 -3.468 0.951
N -0.875 -2.425 1.653
C -1.022 -1.247 0.800
C -1.976 -0.243 1.420
C -2.114 0.979 0.519
C -0.755 1.593 0.202
C 0.257 0.602 -0.395
S -0.323 0.058 -2.071
C -0.557 1.602 -2.907
C -1.484 1.579 -4.059
N -1.836 2.326 -2.843
C 1.626 1.280 -0.577
H 3.306 2.041 0.520
H 1.766 2.404 1.265
H 2.861 0.666 2.595
H 3.135 -0.316 1.173
H 0.442 0.448 2.378
H 1.152 -1.130 2.470
H 0.727 -2.044 -1.119
H 2.209 -1.504 -0.365
H 1.733 -2.900 1.474
H -0.078 -4.352 1.584
H -0.617 -3.744 0.005
H -1.795 -2.771 1.902
H -1.442 -1.537 -0.178
H -2.950 -0.718 1.561
H -1.620 0.044 2.411
H -2.751 1.729 0.989
H -2.606 0.674 -0.407
H -0.335 2.000 1.123
H -0.869 2.438 -0.480
H 0.306 2.250 -2.960
H -1.266 2.189 -4.923
H -2.004 0.651 -4.255
H -2.488 1.771 -2.300
H 1.493 2.189 -1.167
H 2.269 0.618 -1.161

Rotational constants (GHz): 0.592, 0.320, 0.287